Computed conformers (isolated molecules, atoms numbered as in the SMILES, hydrogens last, ±0.4 kJ/mol)

**O=S(=O)(c1ccccc1S)[C@@H]1CCc2[nH]ccc2C1**

conformer: shape | energy above the lowest (kJ/mol)
1: O1-S2-C4-C5 7°; C8-C9-S10-H24 -156°; O1-S2-C11-C12 67° | 0.00
2: O1-S2-C4-C5 -6°; C8-C9-S10-H24 156°; O1-S2-C11-C12 49° | 0.78
3: O1-S2-C4-C5 137°; C8-C9-S10-H24 -155°; O1-S2-C11-C12 -52° | 6.66
4: O1-S2-C4-C5 154°; C8-C9-S10-H24 -168°; O1-S2-C11-C12 -179° | 7.38
5: O1-S2-C4-C5 27°; C8-C9-S10-H24 -169°; O1-S2-C11-C12 -178° | 7.73

**O=S(=O)(c1ccccn1)[C@@H]1CNCC[C@@H]2C[C@H]21**

1: O1-S2-C4-C5 -17°; O1-S2-C10-C11 69° | 0.00
2: O1-S2-C4-C5 -13°; O1-S2-C10-C11 69° | 0.70
3: O1-S2-C4-C5 -110°; O1-S2-C10-C11 -178° | 1.90
4: O1-S2-C4-C5 -110°; O1-S2-C10-C11 -38° | 4.44
5: O1-S2-C4-C5 -112°; O1-S2-C10-C11 -174° | 4.89

**O=S(=O)(c1ccccn1)[C@@H]1CNCC[C@H]2C[C@@H]21**

1: O1-S2-C4-C5 -18°; O1-S2-C10-C11 72° | 0.00
2: O1-S2-C4-C5 19°; O1-S2-C10-C11 59° | 4.86
3: O1-S2-C4-C5 108°; O1-S2-C10-C11 -60° | 5.42
4: O1-S2-C4-C5 121°; O1-S2-C10-C11 47° | 9.45

**O=S(=O)(c1ccccn1)[C@@H]1CNCC[C@H]2C[C@H]21**

1: O1-S2-C4-C5 15°; O1-S2-C10-C11 51°; hydrogen bond N12-H···O1 2.22 Å | 0.00
2: O1-S2-C4-C5 -115°; O1-S2-C10-C11 180° | 0.41
3: O1-S2-C4-C5 114°; O1-S2-C10-C11 -55° | 0.89
4: O1-S2-C4-C5 -14°; O1-S2-C10-C11 -166°; hydrogen bond N12-H···N9 2.20 Å | 3.03
5: O1-S2-C4-C5 -13°; O1-S2-C10-C11 75° | 4.32